# Bonds broken and formed, computed (gas phase, 298.15 K, bond dissociation enthalpies in kJ/mol, from a machine-learned potential, ±3 kJ/mol)

CC(C)(C)c1cc(C2CC2)cc(F)n1 + chloromethane (CCl) -> neopentane (CC(C)(C)C) + Fc1cc(C2CC2)cc(Cl)n1
Broken: C-C in CC(C)(C)c1cc(C2CC2)cc(F)n1 410, C-Cl in chloromethane (CCl) 350
Formed: C-C in neopentane (CC(C)(C)C) 366, C-Cl in Fc1cc(C2CC2)cc(Cl)n1 391
ΔH = 760 - 757 = 3 kJ/mol